Computed reaction energies (isolated molecules, 298.15 K, ±4 kJ/mol):

{"reaction": "N#Cc1ccc(-c2ccccc2)nc1 + ClCl = N#Cc1cnc(-c2ccccc2)cc1Cl + Cl", "heat_of_reaction_kj_per_mol": -115, "delta_g_kj_per_mol": -113}
{"reaction": "N#Cc1ccc(-c2ccccc2)nc1 + ClCl = N#Cc1ccc(-c2ccccc2)nc1Cl + Cl", "heat_of_reaction_kj_per_mol": -122, "delta_g_kj_per_mol": -119}
{"reaction": "N#Cc1ccc(-c2ccccc2)nc1 + O[N+](=O)[O-] = N#Cc1ccc(-c2ccccc2[N+](=O)[O-])nc1 + O", "heat_of_reaction_kj_per_mol": -104, "delta_g_kj_per_mol": -98}
{"reaction": "N#Cc1ccc(-c2ccccc2)nc1 + C = C#N + Cc1ccc(-c2ccccc2)nc1", "heat_of_reaction_kj_per_mol": 33, "delta_g_kj_per_mol": 28}